Bond dissociation enthalpy by substituent, calculated (isolated molecules, 298.15 K, machine-learned potential, ±0.018 eV):

substituent,molecule,product,bond dissociation enthalpy (eV)
amino,NCC(=O)CS,[CH2]N + O=[C]CS,3.365
methoxycarbonyl,COC(=O)CC(=O)CS,[CH2]C(=O)OC + O=[C]CS,3.442
cyclopropyl,O=C(CS)CC1CC1,O=[C]CS + [CH2]C1CC1,3.531
acetoxy,CC(=O)OCC(=O)CS,[CH2]OC(C)=O + O=[C]CS,3.549
trifluoromethyl,O=C(CS)CC(F)(F)F,O=[C]CS + [CH2]C(F)(F)F,3.629